Calculated isomers (isolated molecules, 298.15 K, machine-learned potential, ±0.9 kJ/mol)

C6H7BrO2

isomer: ΔH relative to the lowest isomer listed (kJ/mol)
C=C[C@@H](C=O)O/C=C\Br: 0
C=C[C@@H](C=O)O/C=C/Br: 2

C9H18O2Si

CC(=O)C/C=C(\O)C[Si](C)(C)C: 0
CC(=O)C/C=C(/O)C[Si](C)(C)C: 13